Conformers (computed, gas phase, atoms numbered as in the SMILES, hydrogens last, from a machine-learned potential, ±0.1 kcal/mol):

C[C@@H]1C[C@@](C=O)(OC[C@@H]2CCCCO2)C[C@@H]2CCCCC[C@H]21

conformer	shape	energy above the lowest (kcal/mol)
1	C3-C4-C5-O6 -6°; C3-C4-O7-C8 -64°; C4-O7-C8-C9 169°; O7-C8-C9-C10 -65°	0.00
2	C3-C4-C5-O6 -103°; C3-C4-O7-C8 -176°; C4-O7-C8-C9 141°; O7-C8-C9-C10 51°	0.40
3	C3-C4-C5-O6 -23°; C3-C4-O7-C8 63°; C4-O7-C8-C9 -141°; O7-C8-C9-C10 -166°	1.17
4	C3-C4-C5-O6 -4°; C3-C4-O7-C8 -55°; C4-O7-C8-C9 -170°; O7-C8-C9-C10 54°	1.35
5	C3-C4-C5-O6 112°; C3-C4-O7-C8 175°; C4-O7-C8-C9 160°; O7-C8-C9-C10 -67°	2.09

C[C@@H]1C[C@@](C=O)(OC[C@H]2CCCCO2)C[C@H]2CCCCC[C@H]21

conformer	shape	energy above the lowest (kcal/mol)
1	C3-C4-C5-O6 23°; C3-C4-O7-C8 -50°; C4-O7-C8-C9 -161°; O7-C8-C9-C10 67°; C1 on C2 axial; C5 on C4 axial; O7 on C4 equatorial; C17 on C16 equatorial; C21 on C22 axial; C8 on C9 axial	0.00
2	C3-C4-C5-O6 -109°; C3-C4-O7-C8 54°; C4-O7-C8-C9 177°; O7-C8-C9-C10 62°	0.64
3	C3-C4-C5-O6 -17°; C3-C4-O7-C8 72°; C4-O7-C8-C9 -157°; O7-C8-C9-C10 66°	1.96
4	C3-C4-C5-O6 5°; C3-C4-O7-C8 -47°; C4-O7-C8-C9 -70°; O7-C8-C9-C10 -165°; C1 on C2 axial; C5 on C4 axial; O7 on C4 equatorial; C17 on C16 equatorial; C21 on C22 axial; C8 on C9 axial	2.49
5	C3-C4-C5-O6 74°; C3-C4-O7-C8 -180°; C4-O7-C8-C9 -180°; O7-C8-C9-C10 60°; C1 on C2 axial; C5 on C4 axial; O7 on C4 equatorial; C17 on C16 equatorial; C21 on C22 axial; C8 on C9 axial	2.66

C[C@@H]1C[C@](C=O)(OC[C@@H]2CCCCO2)C[C@@H]2CCCCC[C@H]21

conformer	shape	energy above the lowest (kcal/mol)
1	C3-C4-C5-O6 -2°; C3-C4-O7-C8 54°; C4-O7-C8-C9 174°; O7-C8-C9-C10 -168°; C1 on C2 equatorial; C5 on C4 axial; O7 on C4 equatorial; C17 on C16 equatorial; C21 on C22 equatorial; C8 on C9 equatorial	0.00
2	C3-C4-C5-O6 -6°; C3-C4-O7-C8 53°; C4-O7-C8-C9 162°; O7-C8-C9-C10 -67°; C1 on C2 equatorial; C5 on C4 axial; O7 on C4 equatorial; C17 on C16 equatorial; C21 on C22 equatorial; C8 on C9 axial	1.39
3	C3-C4-C5-O6 29°; C3-C4-O7-C8 39°; C4-O7-C8-C9 82°; O7-C8-C9-C10 58°; C1 on C2 equatorial; C5 on C4 axial; O7 on C4 equatorial; C17 on C16 equatorial; C21 on C22 equatorial; C8 on C9 equatorial	2.64
4	C3-C4-C5-O6 -2°; C3-C4-O7-C8 60°; C4-O7-C8-C9 -110°; O7-C8-C9-C10 -58°; C1 on C2 equatorial; C5 on C4 axial; O7 on C4 equatorial; C17 on C16 equatorial; C21 on C22 equatorial; C8 on C9 equatorial	2.65
5	C3-C4-C5-O6 132°; C3-C4-O7-C8 64°; C4-O7-C8-C9 -168°; O7-C8-C9-C10 55°; C1 on C2 equatorial; C5 on C4 axial; O7 on C4 equatorial; C17 on C16 equatorial; C21 on C22 equatorial; C8 on C9 equatorial	3.94

C[C@@H]1C[C@](C=O)(OC[C@@H]2CCCCO2)C[C@H]2CCCCC[C@@H]21

conformer	shape	energy above the lowest (kcal/mol)
1	C3-C4-C5-O6 111°; C3-C4-O7-C8 -180°; C4-O7-C8-C9 -143°; O7-C8-C9-C10 -168°	0.00
2	C3-C4-C5-O6 109°; C3-C4-O7-C8 -37°; C4-O7-C8-C9 -76°; O7-C8-C9-C10 -159°	1.51
3	C3-C4-C5-O6 26°; C3-C4-O7-C8 39°; C4-O7-C8-C9 82°; O7-C8-C9-C10 58°	1.59
4	C3-C4-C5-O6 11°; C3-C4-O7-C8 57°; C4-O7-C8-C9 -180°; O7-C8-C9-C10 -167°	2.08
5	C3-C4-C5-O6 -1°; C3-C4-O7-C8 -173°; C4-O7-C8-C9 134°; O7-C8-C9-C10 52°	2.61

C[C@@H]1C[C@@H](C=O)C[C@@](C)(NO)[C@@H]1N(B(O)O)C(=O)c1nc[nH]n1

conformer	shape	energy above the lowest (kcal/mol)
1	C3-C4-C5-O6 -2°; C7-C8-N10-O11 -49°; C8-N10-O11-H38 -127°; C8-C12-N13-B14 -33°; C12-N13-B14-O15 -115°; C1 on C2 axial; C5 on C4 equatorial; C9 on C8 axial; N10 on C8 equatorial; N13 on C12 equatorial	0.00
2	C3-C4-C5-O6 -2°; C7-C8-N10-O11 75°; C8-N10-O11-H38 -125°; C8-C12-N13-B14 134°; C12-N13-B14-O15 22°; C1 on C2 axial; C5 on C4 equatorial; C9 on C8 axial; N10 on C8 equatorial; N13 on C12 equatorial; hydrogen bond N10-H···O18 2.24 Å	5.25
3	C3-C4-C5-O6 128°; C7-C8-N10-O11 -172°; C8-N10-O11-H38 -124°; C8-C12-N13-B14 93°; C12-N13-B14-O15 38°	5.60
4	C3-C4-C5-O6 6°; C7-C8-N10-O11 -173°; C8-N10-O11-H38 -128°; C8-C12-N13-B14 95°; C12-N13-B14-O15 48°	6.08
5	C3-C4-C5-O6 2°; C7-C8-N10-O11 -61°; C8-N10-O11-H38 132°; C8-C12-N13-B14 -76°; C12-N13-B14-O15 -136°	7.38

C[C@@H]1C[C@@H](C=O)CCCC[C@]1(C(=O)O)[N+](=O)[O-]

conformer	shape	energy above the lowest (kcal/mol)
1	C3-C4-C5-O6 122°; C10-C11-C12-O13 118°; C11-C12-O14-H34 -180°; C10-C11-N15-O16 142°	0.00
2	C3-C4-C5-O6 -7°; C10-C11-C12-O13 76°; C11-C12-O14-H34 -17°; C10-C11-N15-O16 -57°; hydrogen bond O14-H···O17 1.68 Å	0.20
3	C3-C4-C5-O6 138°; C10-C11-C12-O13 -53°; C11-C12-O14-H34 -177°; C10-C11-N15-O16 -42°	0.45
4	C3-C4-C5-O6 116°; C10-C11-C12-O13 -46°; C11-C12-O14-H34 -179°; C10-C11-N15-O16 -47°	1.49
5	C3-C4-C5-O6 -8°; C10-C11-C12-O13 119°; C11-C12-O14-H34 -179°; C10-C11-N15-O16 -41°	1.52